# Computed conformers (isolated molecules, atoms numbered as in the SMILES, hydrogens last, machine-learned potential, ±0.4 kJ/mol)

## CS(=O)(=O)c1nsc(C(N)=O)n1

conformer: shape | ΔE (kJ/mol)
1: C1-S2-C5-N6 0°; S7-C8-C9-N10 180°; C8-C9-N10-H16 0° | 0.0
2: C1-S2-C5-N6 179°; S7-C8-C9-N10 -180°; C8-C9-N10-H16 -179° | 9.5

17
CS(=O)(=O)c1nsc(C(N)=O)n1 conformer 1, 0.0 kJ/mol
C 2.890 1.242 -0.939
S 1.156 1.284 -1.231
O 0.887 0.748 -2.528
O 0.647 2.565 -0.855
C 0.535 0.108 -0.041
N 1.340 -0.531 0.774
S 0.408 -1.514 1.712
C -1.022 -0.997 0.940
C -2.362 -1.532 1.327
N -3.376 -1.007 0.619
O -2.453 -2.363 2.209
N -0.804 -0.110 0.003
H 3.091 1.548 0.082
H 3.263 0.243 -1.137
H 3.302 1.958 -1.647
H -3.191 -0.327 -0.096
H -4.312 -1.316 0.807

17
CS(=O)(=O)c1nsc(C(N)=O)n1 conformer 2, 9.5 kJ/mol
C 1.446 -0.764 -1.973
S -0.266 -0.587 -2.348
O -0.424 0.491 -3.270
O -0.810 -1.877 -2.628
C -0.950 -0.050 -0.783
N -2.237 0.190 -0.716
S -2.568 0.659 0.820
C -0.943 0.506 1.295
C -0.503 0.800 2.691
N 0.818 0.639 2.896
O -1.316 1.150 3.523
N -0.163 0.109 0.314
H 1.894 -1.087 -2.911
H 1.572 -1.520 -1.205
H 1.849 0.195 -1.664
H 1.190 0.810 3.812
H 1.412 0.336 2.147

## CS(=O)(=O)c1nsc(N)c1/N=C/C1CCCC1

1: C1-S2-C5-N6 13°; S7-C8-N9-H21 -35°; C8-C10-N11-C12 148°; N11-C12-C13-C14 -111° | 0.0
2: C1-S2-C5-N6 -14°; S7-C8-N9-H21 35°; C8-C10-N11-C12 -149°; N11-C12-C13-C14 120° | 1.4
3: C1-S2-C5-N6 15°; S7-C8-N9-H21 -167°; C8-C10-N11-C12 145°; N11-C12-C13-C14 -4° | 2.6

## CS(=O)(=O)c1nsc(N)c1/N=C\C1CCCC1

1: C1-S2-C5-N6 -3°; S7-C8-N9-H21 162°; C8-C10-N11-C12 -104°; N11-C12-C13-C14 105° | 0.0
2: C1-S2-C5-N6 1°; S7-C8-N9-H21 33°; C8-C10-N11-C12 -105°; N11-C12-C13-C14 -138° | 0.5
3: C1-S2-C5-N6 114°; S7-C8-N9-H21 -163°; C8-C10-N11-C12 98°; N11-C12-C13-C14 -106° | 1.7
4: C1-S2-C5-N6 116°; S7-C8-N9-H21 -33°; C8-C10-N11-C12 95°; N11-C12-C13-C14 -109° | 1.9

## CS(=O)(=O)c1nsc(/N=C(/CC(N)=O)c2ccccc2CN)n1

1: C1-S2-C5-N6 -4°; S7-C8-N9-C10 -73°; N9-C10-C11-C12 -72°; C10-C11-C12-N13 70°; C11-C12-N13-H29 -172° | 0.0
2: C1-S2-C5-N6 -134°; S7-C8-N9-C10 -92°; N9-C10-C11-C12 130°; C10-C11-C12-N13 105°; C11-C12-N13-H29 -13°; hydrogen bond N13-H···N22 2.15 Å | 2.3
3: C1-S2-C5-N6 4°; S7-C8-N9-C10 93°; N9-C10-C11-C12 38°; C10-C11-C12-N13 50°; C11-C12-N13-H29 -173°; hydrogen bond N13-H···N22 2.12 Å | 4.2
4: C1-S2-C5-N6 -1°; S7-C8-N9-C10 130°; N9-C10-C11-C12 121°; C10-C11-C12-N13 151°; C11-C12-N13-H29 179° | 9.1